Computed interaction energies (isolated molecules, molecules kept rigid in the shapes that they have in contact, zero with the same shapes far apart, machine-learned potential, ±0.4 kJ/mol):

N#C[C@@H](O)CCl and C#N, H···N

{"distance_angstrom": 1.66, "energy_kj_per_mol": -14}
{"distance_angstrom": 1.86, "energy_kj_per_mol": -26}
{"distance_angstrom": 2.06, "energy_kj_per_mol": -28}
{"distance_angstrom": 2.26, "energy_kj_per_mol": -27}
{"distance_angstrom": 2.46, "energy_kj_per_mol": -24}
{"distance_angstrom": 2.76, "energy_kj_per_mol": -19}
{"distance_angstrom": 3.06, "energy_kj_per_mol": -15}
{"distance_angstrom": 3.56, "energy_kj_per_mol": -9}
{"distance_angstrom": 4.06, "energy_kj_per_mol": -6}
{"distance_angstrom": 5.06, "energy_kj_per_mol": -3}
{"distance_angstrom": 6.06, "energy_kj_per_mol": -1}
{"distance_angstrom": 8.06, "energy_kj_per_mol": 0}

[SH-] and ClC(Cl)Cl, S···H

{"distance_angstrom": 1.80, "energy_kj_per_mol": -52}
{"distance_angstrom": 2.00, "energy_kj_per_mol": -71}
{"distance_angstrom": 2.20, "energy_kj_per_mol": -76}
{"distance_angstrom": 2.40, "energy_kj_per_mol": -73}
{"distance_angstrom": 2.60, "energy_kj_per_mol": -67}
{"distance_angstrom": 2.90, "energy_kj_per_mol": -57}
{"distance_angstrom": 3.20, "energy_kj_per_mol": -47}
{"distance_angstrom": 3.70, "energy_kj_per_mol": -34}
{"distance_angstrom": 4.20, "energy_kj_per_mol": -25}
{"distance_angstrom": 5.20, "energy_kj_per_mol": -14}
{"distance_angstrom": 6.20, "energy_kj_per_mol": -9}
{"distance_angstrom": 8.20, "energy_kj_per_mol": -4}

N#C[C@@H](O)Cl and C=O, C···O

{"distance_angstrom": 2.55, "energy_kj_per_mol": -13}
{"distance_angstrom": 2.75, "energy_kj_per_mol": -22}
{"distance_angstrom": 2.95, "energy_kj_per_mol": -24}
{"distance_angstrom": 3.15, "energy_kj_per_mol": -23}
{"distance_angstrom": 3.35, "energy_kj_per_mol": -20}
{"distance_angstrom": 3.65, "energy_kj_per_mol": -16}
{"distance_angstrom": 3.95, "energy_kj_per_mol": -12}
{"distance_angstrom": 4.45, "energy_kj_per_mol": -8}
{"distance_angstrom": 4.95, "energy_kj_per_mol": -5}
{"distance_angstrom": 5.95, "energy_kj_per_mol": -3}
{"distance_angstrom": 6.95, "energy_kj_per_mol": -1}
{"distance_angstrom": 8.95, "energy_kj_per_mol": -1}

CC(=O)[O-] and CF, O···C

{"distance_angstrom": 2.47, "energy_kj_per_mol": -35}
{"distance_angstrom": 2.67, "energy_kj_per_mol": -46}
{"distance_angstrom": 2.87, "energy_kj_per_mol": -49}
{"distance_angstrom": 3.07, "energy_kj_per_mol": -47}
{"distance_angstrom": 3.27, "energy_kj_per_mol": -44}
{"distance_angstrom": 3.57, "energy_kj_per_mol": -38}
{"distance_angstrom": 3.87, "energy_kj_per_mol": -33}
{"distance_angstrom": 4.37, "energy_kj_per_mol": -26}
{"distance_angstrom": 4.87, "energy_kj_per_mol": -21}
{"distance_angstrom": 5.87, "energy_kj_per_mol": -14}
{"distance_angstrom": 6.87, "energy_kj_per_mol": -10}
{"distance_angstrom": 8.87, "energy_kj_per_mol": -6}